Computed enthalpies of homolysis (isolated molecules, 298.15 K, from a machine-learned potential, ±0.4 kcal/mol)

CC(C#N)CC1CC1:

bond: radicals formed, enthalpy of homolysis (kcal/mol)
C-C: C[CH]C#N + [CH2]C1CC1, 79.2
C-C: [CH3] + N#C[CH]CC1CC1, 82.6
C-H: C[C](C#N)CC1CC1 + [H], 90.7
C-H: CC(C#N)[CH]C1CC1 + [H], 98.6
C-C: [CH2]C(C)C#N + [CH]1CC1, 100.6
C-H: [CH2]C(C#N)CC1CC1 + [H], 103.0
C-H: CC(C#N)C[C]1CC1 + [H], 106.6
C-H: CC(C#N)CC1[CH]C1 + [H], 109.2
C-C: C[CH]CC1CC1 + [C]#N, 120.3

CC(C#N)CN(C)C:

C-C: C[CH]C#N + [CH2]N(C)C, 72.8
C-N: C[N]CC(C)C#N + [CH3], 77.5
C-N: [CH2]C(C)C#N + C[N]C, 80.6
C-C: [CH3] + CN(C)C[CH]C#N, 81.9
C-H: C[C](C#N)CN(C)C + [H], 89.4
C-H: CC(C#N)[CH]N(C)C + [H], 92.0
C-H: [CH2]N(C)CC(C)C#N + [H], 93.2
C-H: [CH2]C(C#N)CN(C)C + [H], 102.9
C-C: C[CH]CN(C)C + [C]#N, 119.0

CC(C#N)CS:

C-C: C[CH]C#N + [CH2]S, 75.0
C-S: [CH2]C(C)C#N + [SH], 75.9
C-C: [CH3] + N#C[CH]CS, 82.3
S-H: CC(C#N)C[S] + [H], 87.7
C-H: C[C](C#N)CS + [H], 89.7
C-H: CC(C#N)[CH]S + [H], 94.8
C-H: [CH2]C(C#N)CS + [H], 103.0
C-C: C[CH]CS + [C]#N, 117.9

CC(C)C:

C-C: [CH3] + C[CH]C, 88.2
C-H: C[C](C)C + [H], 96.8
C-H: [CH2]C(C)C + [H], 101.8

CC(C)C(=O)N=[N+]=[N-]:

C-N: CC(C)[C]=O + [N]=[N+]=[N-], 78.4
C-C: [CH3] + C[CH]C(=O)N=[N+]=[N-], 81.2
C-C: C[CH]C + [N-]=[N+]=N[C]=O, 88.5
C-H: C[C](C)C(=O)N=[N+]=[N-] + [H], 88.6
C-H: [CH2]C(C)C(=O)N=[N+]=[N-] + [H], 102.1

CC(C)C(C)C:

C-C: C[CH]C + C[CH]C, 84.5
C-C: [CH3] + C[CH]C(C)C, 87.2
C-H: C[C](C)C(C)C + [H], 96.6
C-H: [CH2]C(C)C(C)C + [H], 101.2

CC(C)C(C)CBr:

C-Br: [CH2]C(C)C(C)C + [Br], 71.8
C-C: C[CH]C + C[CH]CBr, 82.2
C-C: CC(C)[CH]CBr + [CH3], 84.8
C-C: [CH3] + C[CH]C(C)CBr, 87.4
C-C: C[CH]C(C)C + [CH2]Br, 88.1
C-H: C[C](CBr)C(C)C + [H], 92.3
C-H: C[C](C)C(C)CBr + [H], 96.7
C-H: CC(C)C(C)[CH]Br + [H], 98.7
C-H: [CH2]C(C)C(C)CBr + [H], 101.7
C-H: [CH2]C(CBr)C(C)C + [H], 101.8

CC(C)C(C)CC#N:

C-C: C[CH]C(C)C + [CH2]C#N, 81.9
C-C: C[CH]C + C[CH]CC#N, 86.9
C-C: [CH3] + C[CH]C(C)CC#N, 87.7
C-C: CC(C)[CH]CC#N + [CH3], 89.3
C-H: CC(C)C(C)[CH]C#N + [H], 93.1
C-H: C[C](C)C(C)CC#N + [H], 97.0
C-H: C[C](CC#N)C(C)C + [H], 97.8
C-H: [CH2]C(C)C(C)CC#N + [H], 101.5
C-H: [CH2]C(CC#N)C(C)C + [H], 101.8
C-C: [CH2]C(C)C(C)C + [C]#N, 121.9